# Proton affinities of CCc1nnc(N=Cc2c(Br)cc3c(c2C(C)=O)OCC3F)s1, computed (gas phase, 298.15 K, machine-learned potential, ±0.8 kcal/mol)

ion formed: atom, proton affinity (kcal/mol)
CCc1n[nH+]c(N=Cc2c(Br)cc3c(c2C(C)=O)OCC3F)s1: N, 232.9
CCc1[nH+]nc(N=Cc2c(Br)cc3c(c2C(C)=O)OCC3F)s1: N, 227.0
CCc1nnc([NH+]=Cc2c(Br)cc3c(c2C(C)=O)OCC3F)s1: N, 225.4